# Calculated geometry (gas phase, Å, at the energy minimum)

## CC(=O)C/N=C/C1CC1, C7H11NO

Rotational constants (GHz): 4.651, 0.626, 0.608

20
CC(=O)C/N=C/C1CC1
C -0.6648 2.7151 1.6013
H -0.7808 1.7443 2.0820
H -1.5585 -1.6822 -0.0269
O 1.5189 3.3588 0.8926
H -0.5354 3.4947 2.3449
C 0.4680 1.7833 -0.5284
C 0.2499 -2.9806 0.1043
C 0.1806 -0.5125 -0.5401
H 0.5255 -2.7154 -2.0753
H 1.2210 -0.5918 -0.8860
C 0.5338 2.6829 0.6969
C -0.2138 -2.9102 -1.3127
C -0.5380 -1.7790 -0.3642
H -1.0321 -3.5419 -1.6196
H 1.4937 1.5512 -0.8315
H 0.0079 2.3866 -1.3173
H -0.2485 -3.6614 0.7758
N -0.3588 0.6142 -0.3128
H -1.5707 2.8780 1.0188
H 1.3021 -2.8341 0.2982

## CC(=O)C/N=C\C1CC1, C7H11NO

Rotational constants (GHz): 4.729, 0.661, 0.615

20
CC(=O)C/N=C\C1CC1
C -1.2801 0.7057 -0.8981
H -1.0510 2.4556 -2.2473
C 2.6483 -1.3850 1.7818
H -2.1870 2.5328 -0.0190
H -2.2546 1.2159 -2.8265
C 1.3626 -1.9926 1.3019
H 3.1719 -2.0998 2.4083
C -1.7245 1.6503 -1.9941
C 0.5514 -1.2289 0.2665
N 0.8530 0.1903 0.2630
O 0.9658 -3.0711 1.6854
H -0.4990 -1.4638 0.4469
H -3.3979 1.2937 -0.5833
H 0.2780 2.0524 -0.2203
C 0.0123 0.9943 -0.2517
H -1.5639 -0.3282 -1.0127
C -2.4013 1.6969 -0.6679
H 3.2626 -1.0839 0.9342
H 0.8216 -1.6613 -0.7034
H 2.4317 -0.4732 2.3363

## CC(=O)c1nnc(NO)cc1N(C)/C=N/OC(N)=O, C9H12N6O4

Rotational constants (GHz): 0.624, 0.189, 0.155

31
CC(=O)c1nnc(NO)cc1N(C)/C=N/OC(N)=O
H 2.1724 1.7145 -0.3696
C 0.4181 -0.9791 -1.4450
C -1.0995 0.0808 0.9018
C 0.8080 0.0462 -0.5407
H -1.3467 -2.5111 -2.9840
C 1.0245 0.8292 1.7865
H 3.2013 1.6072 -3.7967
H -3.4903 0.9230 4.9748
H 4.3152 2.8178 -1.9080
O -4.9255 0.2748 3.0281
C -0.4026 -2.1853 -1.0846
H 0.0276 -3.5414 -2.6774
N 0.2515 0.2166 0.7187
H -1.6944 -0.2225 0.0528
H 0.8613 1.9070 1.8390
C -3.7354 0.4351 3.0488
N 1.7980 -0.1736 -3.1276
H -2.0108 0.8272 4.0624
O 3.4017 2.7750 -2.2017
N -1.6298 0.3622 2.0315
O -0.6505 -2.4470 0.0755
O -3.0299 0.1712 1.9034
N 3.3109 1.4970 -2.7963
C 1.8059 0.9018 -0.9746
C 2.2721 0.7360 -2.2734
H 2.0770 0.6198 1.6241
N 0.8995 -1.0311 -2.6874
H -1.4941 -3.8440 -1.7967
C -0.8403 -3.0822 -2.2088
H 0.7149 0.3857 2.7282
N -3.0099 0.8892 4.0970

## O=C(c1ccsc1)[C@H]1C[C@@H]2CCN[C@@H]2O1, C11H13NO2S

Rotational constants (GHz): 1.340, 0.301, 0.265

28
O=C(c1ccsc1)[C@H]1C[C@@H]2CCN[C@@H]2O1
N 1.5777 -0.6217 2.1315
C -1.9905 1.4668 -0.7713
C -3.5066 3.2192 -0.7530
C -2.4230 2.6841 -1.3796
C -0.8523 0.6853 -1.2963
C 2.0959 -1.9356 1.7503
C 1.8092 -0.6132 -0.2274
H 1.3015 -2.6754 1.5961
C 0.7576 -1.2727 -1.1310
H -4.0404 4.1213 -0.9984
O -0.3657 -0.5211 0.7581
H 2.7797 -2.3122 2.5078
H 0.9600 1.0350 1.0227
H -1.9372 3.1135 -2.2411
C 2.7827 -1.6024 0.4305
H 2.9641 -2.4779 -0.1906
C -0.5469 -0.6702 -0.6437
O -0.1902 1.0974 -2.2298
H 0.9391 -0.6334 2.9141
H -1.4104 -1.3209 -0.7934
C -2.7682 1.1223 0.3080
C 0.9904 -0.0537 0.9609
H 2.3241 0.1827 -0.7590
S -4.0068 2.2583 0.5780
H 3.7359 -1.1177 0.6359
H -2.6438 0.2767 0.9623
H 0.7300 -2.3484 -0.9555
H 0.9340 -1.0863 -2.1862